Electron affinities of radicals, calculated (gas phase, 298.15 K, ±0.4 kcal/mol)

radical: anion, electron affinity (kcal/mol)
[CH2]S(=O)(=O)OCF: [CH2-]S(=O)(=O)OCF, 61.3
[CH2]S(=O)(=O)OCS: [CH2-]S(=O)(=O)OCS, 61.8
[CH2]S(=O)(=O)OC[SiH3]: [CH2-]S(=O)(=O)OC[SiH3], 61.4
[C]#CCCO[N+](=O)[O-]: [C-]#CCCO[N+](=O)[O-], 77.6
[C]#CCO[N+](=O)[O-]: [C-]#CCO[N+](=O)[O-], 83.9